**Tautomeric equilibria, calculated (gas phase, 298.15 K, ±1.9 kJ/mol)**

tautomer A: tautomer B; ΔH (A to B) (kJ/mol); ΔG (A to B) (kJ/mol)
CNC(=CC(=O)O)CO: CN=C(CO)CC(=O)O; 15; 14
C=C(O)OCC(=NC)C(F)F: CN=C(COC(C)=O)C(F)F; -118; -121
C=C(O)C(CS(C)(=O)=O)=NC: CN=C(CS(C)(=O)=O)C(C)=O; -33; -38
CN=C(C=[N+]([O-])O)S(C)=O: CN=C(C[N+](=O)[O-])S(C)=O; -27; -31
CNC(=C[N+](=O)[O-])S(C)=O: CN=C(C[N+](=O)[O-])S(C)=O; 28; 23
CNC(=C=[N+]([O-])O)S(C)=O: CN=C(C[N+](=O)[O-])S(C)=O; -135; -134
CNC(=N)CF: CN=C(N)CF; -1; 1
CNC(=N)CO: CN=C(N)CO; -2; -1
CNC(=N)COc1ccccc1: CN=C(N)COc1ccccc1; -2; 0
CNC(=O)CCO: CN=C(O)CCO; 60; 62
CNC(O)=CCO: CN=C(O)CCO; -35; -37